Bond dissociation enthalpies (calculated, isolated molecules, 298.15 K, some bonds left out, ±2 kJ/mol)

CSC(CCc1ccc(S(C)(=O)=O)cc1)(C1CO1)N(C)C:

bond	radicals formed	bond dissociation enthalpy (kJ/mol)
C-H	CSC(CCc1c[c]c(S(C)(=O)=O)cc1)(C1CO1)N(C)C + [H]	478.2
C-H	CSC(CCc1[c]cc(S(C)(=O)=O)cc1)(C1CO1)N(C)C + [H]	472.7
C-H	[CH2]S(=O)(=O)c1ccc(CCC(SC)(C2CO2)N(C)C)cc1 + [H]	436.1
C-H	CSC(CCc1ccc(S(C)(=O)=O)cc1)(C1[CH]O1)N(C)C + [H]	435.2
C-C	[CH2]CC(SC)(C1CO1)N(C)C + CS(=O)(=O)c1cc[c]cc1	433.7
C-H	CSC(CCc1ccc(S(C)(=O)=O)cc1)([C]1CO1)N(C)C + [H]	420.8
C-H	CSC([CH]Cc1ccc(S(C)(=O)=O)cc1)(C1CO1)N(C)C + [H]	409.6
C-H	[CH2]SC(CCc1ccc(S(C)(=O)=O)cc1)(C1CO1)N(C)C + [H]	392.7
C-H	[CH2]N(C)C(CCc1ccc(S(C)(=O)=O)cc1)(SC)C1CO1 + [H]	389.9
C-H	CSC(C[CH]c1ccc(S(C)(=O)=O)cc1)(C1CO1)N(C)C + [H]	374.9
C-C	CS[C](CCc1ccc(S(C)(=O)=O)cc1)N(C)C + [CH]1CO1	351.1
C-S	CSC(CCc1cc[c]cc1)(C1CO1)N(C)C + C[S](=O)=O	350.5
C-C	[CH2]C(SC)(C1CO1)N(C)C + [CH2]c1ccc(S(C)(=O)=O)cc1	325.7
C-N	C[N]C(CCc1ccc(S(C)(=O)=O)cc1)(SC)C1CO1 + [CH3]	319.9
C-C	CS[C](C1CO1)N(C)C + [CH2]Cc1ccc(S(C)(=O)=O)cc1	317.8
C-S	CSC(CCc1ccc([S](=O)=O)cc1)(C1CO1)N(C)C + [CH3]	299.6
C-S	[CH3] + CN(C)C([S])(CCc1ccc(S(C)(=O)=O)cc1)C1CO1	299.3
C-N	CS[C](CCc1ccc(S(C)(=O)=O)cc1)C1CO1 + C[N]C	286.2
C-S	C[S] + CN(C)[C](CCc1ccc(S(C)(=O)=O)cc1)C1CO1	259.8

CS(=O)C=CC=C=O:

bond	radicals formed	bond dissociation enthalpy (kJ/mol)
C-H	CS(=O)[C]=CC=C=O + [H]	462.8
C-C	[CH]=CS(C)=O + [CH]=C=O	449.9
C-H	CS(=O)C=[C]C=C=O + [H]	436.5
C-H	[CH2]S(=O)C=CC=C=O + [H]	428.4
C-H	CS(=O)C=C[C]=C=O + [H]	410.1
C-S	C[S]=O + [CH]=CC=C=O	278.0
C-S	[CH3] + O=C=CC=C[S]=O	206.2

CC(=O)OC1NC1C(C)(C)C:

bond	radicals formed	bond dissociation enthalpy (kJ/mol)
C-H	CC(=O)O[C]1NC1C(C)(C)C + [H]	435.1
C-H	CC(=O)OC1N[C]1C(C)(C)C + [H]	430.8
C-H	[CH2]C(C)(C)C1NC1OC(C)=O + [H]	428.9
C-H	[CH2]C(=O)OC1NC1C(C)(C)C + [H]	411.7
N-H	CC(=O)OC1[N]C1C(C)(C)C + [H]	408.4
C-O	CC([O])=O + CC(C)(C)C1[CH]N1	397.2
C-C	[CH3] + CC(C)(C)C1NC1O[C]=O	395.0
C-C	CC(=O)OC1[CH]N1 + C[C](C)C	391.0
C-C	C[C](C)C1NC1OC(C)=O + [CH3]	357.2

O=CCC(N=O)c1ccc([N+](=O)[O-])cc1:

bond	radicals formed	bond dissociation enthalpy (kJ/mol)
C-H	O=CCC(N=O)c1c[c]c([N+](=O)[O-])cc1 + [H]	484.4
C-H	O=CCC(N=O)c1[c]cc([N+](=O)[O-])cc1 + [H]	473.2
C-H	O=[C]CC(N=O)c1ccc([N+](=O)[O-])cc1 + [H]	377.8
C-C	[CH]=O + [CH2]C(N=O)c1ccc([N+](=O)[O-])cc1	351.2
C-C	O=CC[CH]N=O + O=[N+]([O-])c1cc[c]cc1	302.3
C-H	O=CC[C](N=O)c1ccc([N+](=O)[O-])cc1 + [H]	278.1
C-C	[CH2]C=O + O=N[CH]c1ccc([N+](=O)[O-])cc1	207.0
C-N	O=CC[CH]c1ccc([N+](=O)[O-])cc1 + [N]=O	108.9

O=[N+]([O-])c1c[nH]c2cc(Br)ccc12:

bond	radicals formed	bond dissociation enthalpy (kJ/mol)
C-H	O=[N+]([O-])c1[c][nH]c2cc(Br)ccc12 + [H]	511.1
C-H	O=[N+]([O-])c1c[nH]c2[c]c(Br)ccc12 + [H]	482.4
C-H	O=[N+]([O-])c1c[nH]c2cc(Br)c[c]c12 + [H]	482.3
C-H	O=[N+]([O-])c1c[nH]c2cc(Br)[c]cc12 + [H]	479.2
N-H	O=[N+]([O-])C1=C[N]c2cc(Br)ccc21 + [H]	397.7
C-Br	O=[N+]([O-])c1c[nH]c2c[c]ccc12 + [Br]	343.3
C-N	O=[N+][O-] + Brc1ccc2[c]c[nH]c2c1	337.3

CC(C)C(O)C(=O)OCS(C)(=O)=O:

bond	radicals formed	bond dissociation enthalpy (kJ/mol)
O-H	CC(C)C([O])C(=O)OCS(C)(=O)=O + [H]	458.8
C-H	[CH2]S(=O)(=O)COC(=O)C(O)C(C)C + [H]	438.9
C-H	[CH2]C(C)C(O)C(=O)OCS(C)(=O)=O + [H]	426.9
C-O	CC(C)C(O)[C]=O + CS(=O)(=O)C[O]	422.8
C-H	CC(C)C(O)C(=O)O[CH]S(C)(=O)=O + [H]	417.6
C-H	C[C](C)C(O)C(=O)OCS(C)(=O)=O + [H]	405.8
C-C	CC(C)[CH]O + CS(=O)(=O)CO[C]=O	387.0
C-O	CC(C)[CH]C(=O)OCS(C)(=O)=O + [OH]	375.8
C-O	CC(C)C(O)C([O])=O + [CH2]S(C)(=O)=O	375.4
C-C	[CH3] + C[CH]C(O)C(=O)OCS(C)(=O)=O	374.9
C-H	CC(C)[C](O)C(=O)OCS(C)(=O)=O + [H]	350.9
C-C	C[CH]C + CS(=O)(=O)COC(=O)[CH]O	313.2
C-S	CC(C)C(O)C(=O)OC[S](=O)=O + [CH3]	303.7
C-S	[CH2]OC(=O)C(O)C(C)C + C[S](=O)=O	280.9